Tautomers (calculated, gas phase, 298.15 K, machine-learned potential, ±1.5 kJ/mol)

tautomer A,tautomer B,ΔH (A to B) (kJ/mol),ΔG (A to B) (kJ/mol)
CSNC(=S)NC(C)C,CSN=C(S)NC(C)C,46,45
CSNC(=S)NC(C)C,CSNC(S)=NC(C)C,56,56
CSNC(=S)NO,CSNC(S)=NO,19,18
CSNC(=S)NO,CSNC(S)N=O,119,117
CSNC(=S)NO,CSN=C(S)NO,46,44
CSNC(N)=S,CSNC(=N)S,54,54
CSNC(N)=S,CSN=C(N)S,42,41
C[Si](C)(C)NC(N)=S,C[Si](C)(C)N=C(N)S,56,55
C[Si](C)(C)NC(N)=S,C[Si](C)(C)NC(=N)S,44,42
N#CCNC(=S)NO,N#CCN=C(S)NO,51,51
N#CCNC(=S)NO,N#CCNC(S)N=O,119,116
N#CCNC(=S)NO,N#CCNC(S)=NO,19,18
N#CNC(N)=S,N#CN=C(N)S,12,10
N#CNC(N)=S,N#CNC(=N)S,49,46